Deprotonation enthalpy by substituent, calculated (gas phase, 298.15 K, ±0.5 kcal/mol)

| substituent | molecule | product | deprotonation enthalpy (kcal/mol) |
| --- | --- | --- | --- |
| nitro | CC(=O)CCCC[N+](=O)[O-] | CC(=O)[CH-]CCC[N+](=O)[O-] | 357.0 |
| ethyl | CCCCCCC(C)=O | CCCCC[CH-]C(C)=O | 365.5 |
| acetyl | CC(=O)CCCCC(C)=O | CC(=O)[CH-]CCCC(C)=O | 360.9 |
| phenyl | CC(=O)CCCCc1ccccc1 | CC(=O)[CH-]CCCc1ccccc1 | 363.6 |
| methylthio | CSCCCCC(C)=O | CSCCC[CH-]C(C)=O | 361.4 |